Bond lengths and angles of C[Si@@](CO)(CC(F)(F)F)[C@@H]1CCCCC[C@@H]2O[C@@H]21, calculated (gas phase, atoms numbered as in the SMILES, hydrogens last):

bond     length (Å)
C1-Si2   1.859
Si2-C3   1.888
C3-O4    1.436
Si2-C5   1.894
C5-C6    1.493
C6-F7    1.346
C6-F8    1.341
C6-F9    1.347
Si2-C10  1.889
C10-C11  1.536
C11-C12  1.542
C12-C13  1.528
C13-C14  1.527
C14-C15  1.533
C15-C16  1.503
C16-O17  1.431
O17-C18  1.452
C18-C10  1.514
C18-C16  1.470

angle       value (degrees)
C1-Si2-C3   109.0
C1-Si2-C5   107.7
C1-Si2-C10  112.1
C3-Si2-C5   108.2
C3-Si2-C10  109.3
C5-Si2-C10  110.5
Si2-C3-O4   108.0
Si2-C5-C6   116.8
C5-C6-F7    112.1
C5-C6-F8    112.8
C5-C6-F9    112.2
F7-C6-F8    106.4
F7-C6-F9    106.4
F8-C6-F9    106.4